Calculated reaction enthalpies from bond strengths (gas phase, 298.15 K, bond dissociation enthalpies in kJ/mol, machine-learned potential, ±3 kJ/mol)

COC(=O)c1ccc(C(F)(F)F)nc1 + ammonia, N -> COC(=O)c1ccc(N)nc1 + fluoroform, FC(F)F
Broken: C-C in COC(=O)c1ccc(C(F)(F)F)nc1 434.4, N-H in ammonia, N 448.6
Formed: C-N in COC(=O)c1ccc(N)nc1 447.5, C-H in fluoroform, FC(F)F 446.1
ΔH = 883.0 - 893.6 = -10.6 kJ/mol

COC(=O)c1ccc(C2CC2)nc1 + bromine, BrBr -> COC(=O)c1ccc(Br)nc1 + bromocyclopropane, BrC1CC1
Broken: C-C in COC(=O)c1ccc(C2CC2)nc1 466.6, Br-Br in bromine, BrBr 192.5
Formed: C-Br in COC(=O)c1ccc(Br)nc1 324.7, C-Br in bromocyclopropane, BrC1CC1 324.3
ΔH = 659.1 - 649.0 = 10.1 kJ/mol

COC(=O)c1ccc(N(C)C)cn1 + methane, C -> ethane, CC + CN(C)c1ccc(C(=O)O)nc1
Broken: C-O in COC(=O)c1ccc(N(C)C)cn1 361.6, C-H in methane, C 438.0
Formed: C-C in ethane, CC 376.5, O-H in CN(C)c1ccc(C(=O)O)nc1 469.0
ΔH = 799.6 - 845.5 = -45.9 kJ/mol